Bond dissociation enthalpies (calculated, isolated molecules, 298.15 K, some bonds left out, ±0.5 kcal/mol):

Nc1cc(-c2ccc([N+](=O)[O-])cc2)n[nH]1:

bond: radicals formed | bond dissociation enthalpy (kcal/mol)
- C-N: [NH2] + O=[N+]([O-])c1ccc(-c2c[c][nH]n2)cc1 | 109.6
- C-C: Nc1c[c]n[nH]1 + O=[N+]([O-])c1cc[c]cc1 | 125.3
- N-H: [NH]c1cc(-c2ccc([N+](=O)[O-])cc2)n[nH]1 + [H] | 85.2
- C-H: Nc1[c]c(-c2ccc([N+](=O)[O-])cc2)n[nH]1 + [H] | 120.4
- C-H: Nc1cc(-c2[c]cc([N+](=O)[O-])cc2)n[nH]1 + [H] | 113.1
- C-H: Nc1cc(-c2c[c]c([N+](=O)[O-])cc2)n[nH]1 + [H] | 115.3
- N-H: NC1=CC(c2ccc([N+](=O)[O-])cc2)=N[N]1 + [H] | 88.9
- C-N: Nc1cc(-c2cc[c]cc2)n[nH]1 + O=[N+][O-] | 74.8

CC(=O)NCC(O)CC#N:

- C-C: [CH3] + N#CCC(O)CN[C]=O | 91.6
- C-N: C[C]=O + N#CCC(O)C[NH] | 98.4
- C-N: CC([NH])=O + [CH2]C(O)CC#N | 100.8
- C-C: [CH2]NC(C)=O + N#CC[CH]O | 86.0
- C-O: CC(=O)NC[CH]CC#N + [OH] | 99.7
- C-C: CC(=O)NC[CH]O + [CH2]C#N | 80.2
- C-C: [CH2]C(O)CNC(C)=O + [C]#N | 124.0
- C-H: [CH2]C(=O)NCC(O)CC#N + [H] | 99.4
- N-H: CC(=O)[N]CC(O)CC#N + [H] | 109.2
- C-H: CC(=O)N[CH]C(O)CC#N + [H] | 96.1
- C-H: CC(=O)NC[C](O)CC#N + [H] | 94.0
- O-H: CC(=O)NCC([O])CC#N + [H] | 109.8
- C-H: CC(=O)NCC(O)[CH]C#N + [H] | 95.4

NC(=O)c1cc2ccccc2o1:

- C-N: [NH2] + O=[C]c1cc2ccccc2o1 | 101.3
- C-C: N[C]=O + [c]1cc2ccccc2o1 | 109.5
- N-H: [NH]C(=O)c1cc2ccccc2o1 + [H] | 113.6
- C-H: NC(=O)c1[c]c2ccccc2o1 + [H] | 121.5
- C-H: NC(=O)c1cc2[c]cccc2o1 + [H] | 113.8
- C-H: NC(=O)c1cc2c[c]ccc2o1 + [H] | 113.4
- C-H: NC(=O)c1cc2cc[c]cc2o1 + [H] | 113.2
- C-H: NC(=O)c1cc2ccc[c]c2o1 + [H] | 115.1

C=C(C)C(=O)C1CC1:

- C-C: C=[C]C(=O)C1CC1 + [CH3] | 99.6
- C-C: C=[C]C + O=[C]C1CC1 | 93.7
- C-C: C=C(C)[C]=O + [CH]1CC1 | 94.8
- C-H: [CH]=C(C)C(=O)C1CC1 + [H] | 110.2
- C-H: [CH2]C(=C)C(=O)C1CC1 + [H] | 89.7
- C-H: C=C(C)C(=O)[C]1CC1 + [H] | 104.9
- C-H: C=C(C)C(=O)C1[CH]C1 + [H] | 109.2

CCC(N)C(=O)NCC(C)C:

- C-C: [CH3] + [CH2]C(N)C(=O)NCC(C)C | 90.1
- C-C: [CH2]C + CC(C)CNC(=O)[CH]N | 77.8
- C-N: CC[CH]C(=O)NCC(C)C + [NH2] | 83.1
- C-C: CC[CH]N + CC(C)CN[C]=O | 83.4
- C-N: CCC(N)[C]=O + CC(C)C[NH] | 98.4
- C-N: CCC(N)C([NH])=O + [CH2]C(C)C | 98.8
- C-C: [CH2]NC(=O)C(N)CC + C[CH]C | 82.0
- C-C: C[CH]CNC(=O)C(N)CC + [CH3] | 89.6
- C-H: [CH2]CC(N)C(=O)NCC(C)C + [H] | 101.2
- C-H: C[CH]C(N)C(=O)NCC(C)C + [H] | 99.6
- C-H: CC[C](N)C(=O)NCC(C)C + [H] | 86.1
- N-H: CCC([NH])C(=O)NCC(C)C + [H] | 100.2
- N-H: CCC(N)C(=O)[N]CC(C)C + [H] | 108.9
- C-H: CCC(N)C(=O)N[CH]C(C)C + [H] | 93.7
- C-H: CCC(N)C(=O)NC[C](C)C + [H] | 97.9
- C-H: [CH2]C(C)CNC(=O)C(N)CC + [H] | 101.7

Nc1ccc(C(=O)Cc2cccs2)cc1:

- C-N: [NH2] + O=C(Cc1cccs1)c1cc[c]cc1 | 106.0
- C-C: Nc1cc[c]cc1 + O=[C]Cc1cccs1 | 101.3
- C-C: Nc1ccc([C]=O)cc1 + [CH2]c1cccs1 | 68.2
- C-C: [CH2]C(=O)c1ccc(N)cc1 + [c]1cccs1 | 102.0
- N-H: [NH]c1ccc(C(=O)Cc2cccs2)cc1 + [H] | 92.2
- C-H: Nc1[c]cc(C(=O)Cc2cccs2)cc1 + [H] | 113.2
- C-H: Nc1c[c]c(C(=O)Cc2cccs2)cc1 + [H] | 111.5
- C-H: Nc1ccc(C(=O)[CH]c2cccs2)cc1 + [H] | 78.3
- C-H: Nc1ccc(C(=O)Cc2[c]ccs2)cc1 + [H] | 115.4
- C-H: Nc1ccc(C(=O)Cc2c[c]cs2)cc1 + [H] | 115.3
- C-H: Nc1ccc(C(=O)Cc2cc[c]s2)cc1 + [H] | 117.6

FC1CCCC(C2CC2)C1:

- C-F: [F] + [CH]1CCCC(C2CC2)C1 | 115.4
- C-C: FC1C[CH]CCC1 + [CH]1CC1 | 98.2
- C-H: F[C]1CCCC(C2CC2)C1 + [H] | 98.3
- C-H: FC1[CH]CCC(C2CC2)C1 + [H] | 100.1
- C-H: FC1C[CH]CC(C2CC2)C1 + [H] | 99.0
- C-H: FC1CC[CH]C(C2CC2)C1 + [H] | 99.5
- C-H: FC1CCC[C](C2CC2)C1 + [H] | 96.1
- C-H: FC1CCCC([C]2CC2)C1 + [H] | 106.5
- C-H: FC1CCCC(C2[CH]C2)C1 + [H] | 108.8
- C-H: FC1[CH]C(C2CC2)CCC1 + [H] | 100.4

CC(=O)C(=O)C(=O)O:

- C-C: [CH3] + O=[C]C(=O)C(=O)O | 76.0
- C-C: C[C]=O + O=[C]C(=O)O | 70.9
- C-C: CC(=O)[C]=O + O=[C]O | 74.4
- C-O: CC(=O)C(=O)[C]=O + [OH] | 96.9
- C-H: [CH2]C(=O)C(=O)C(=O)O + [H] | 95.3